Conformers (computed, gas phase, atoms numbered as in the SMILES, hydrogens last, ±0.004 eV)

FC[C@H]1C[C@H]1/C=C\C1CCC1

conformer	shape	ΔE (eV)
1	F1-C2-C3-C4 -152°; C4-C5-C6-C7 -53°; C6-C7-C8-C9 -135°	0.000
2	F1-C2-C3-C4 84°; C4-C5-C6-C7 -155°; C6-C7-C8-C9 126°	0.001
3	F1-C2-C3-C4 79°; C4-C5-C6-C7 -49°; C6-C7-C8-C9 123°	0.034
4	F1-C2-C3-C4 -155°; C4-C5-C6-C7 153°; C6-C7-C8-C9 132°	0.038
5	F1-C2-C3-C4 -151°; C4-C5-C6-C7 -52°; C6-C7-C8-C9 124°	0.049

C=C[C@]1(C)CN[C@H](C#CO)CS[C@H]1Cl

conformer	shape	ΔE (eV)
1	C1-C2-C3-C4 -2°	0.000
2	C1-C2-C3-C4 127°	0.034
3	C1-C2-C3-C4 3°	0.128
4	C1-C2-C3-C4 130°	0.148
5	C1-C2-C3-C4 127°	0.172

C=C[C@]1(C)CN[C@H](C#CO)CS[C@@H]1Cl

conformer	shape	ΔE (eV)
1	C1-C2-C3-C4 -5°	0.000
2	C1-C2-C3-C4 118°	0.017
3	C1-C2-C3-C4 95°	0.038
4	C1-C2-C3-C4 18°	0.047
5	C1-C2-C3-C4 12°	0.062

C=C[C@]1(C)CN[C@@H](C#CO)CS[C@H]1Cl

conformer	shape	ΔE (eV)
1	C1-C2-C3-C4 -4°	0.000
2	C1-C2-C3-C4 125°	0.052
3	C1-C2-C3-C4 1°	0.107
4	C1-C2-C3-C4 3°	0.146
5	C1-C2-C3-C4 125°	0.151

CP(C)(=O)c1cccc(-c2ccc(C#N)cc2)c1

conformer	shape	ΔE (eV)
1	C1-P2-C5-C6 52°; C8-C9-C10-C11 36°	0.000
2	C1-P2-C5-C6 -121°; C8-C9-C10-C11 -141°	0.014

COc1cc(OC(F)(F)F)nc2nncnc12

conformer	shape	ΔE (eV)
1	C1-O2-C3-C4 0°; C4-C5-O6-C7 -180°; C5-O6-C7-F8 -62°	0.000
2	C1-O2-C3-C4 -162°; C4-C5-O6-C7 177°; C5-O6-C7-F8 -179°	0.125
3	C1-O2-C3-C4 0°; C4-C5-O6-C7 0°; C5-O6-C7-F8 61°	0.126
4	C1-O2-C3-C4 170°; C4-C5-O6-C7 -179°; C5-O6-C7-F8 -62°	0.126
5	C1-O2-C3-C4 -1°; C4-C5-O6-C7 85°; C5-O6-C7-F8 176°	0.148